## Computed conformers (isolated molecules, atoms numbered as in the SMILES, hydrogens last, from a machine-learned potential, ±0.004 eV)

### CC(C)[C@@H]1CC[C@](NN)(S(C)(=O)=O)[C@@H](C(C)C)N1

conformer: shape | energy above the lowest (eV)
1: C1-C2-C4-C5 -57°; C6-C7-N8-N9 -59°; C7-N8-N9-H32 -92°; C6-C7-S10-C11 25°; C7-C14-C15-C16 -51°; C2 on C4 axial; N8 on C7 axial; S10 on C7 equatorial; C15 on C14 equatorial | 0.000
2: C1-C2-C4-C5 -179°; C6-C7-N8-N9 -60°; C7-N8-N9-H32 -93°; C6-C7-S10-C11 24°; C7-C14-C15-C16 -64° | 0.048
3: C1-C2-C4-C5 69°; C6-C7-N8-N9 -52°; C7-N8-N9-H32 -33°; C6-C7-S10-C11 178°; C7-C14-C15-C16 -150°; hydrogen bond N9-H···O13 2.08 Å | 0.071
4: C1-C2-C4-C5 -165°; C6-C7-N8-N9 -171°; C7-N8-N9-H32 92°; C6-C7-S10-C11 -148°; C7-C14-C15-C16 -93°; C2 on C4 equatorial; N8 on C7 equatorial; S10 on C7 axial; C15 on C14 axial; hydrogen bond N9-H···O12 2.21 Å | 0.099
5: C1-C2-C4-C5 74°; C6-C7-N8-N9 -43°; C7-N8-N9-H32 -81°; C6-C7-S10-C11 -51°; C7-C14-C15-C16 -152°; hydrogen bond N9-H···O13 2.26 Å | 0.114

### CC(C)[C@@H]1CC[C@@H](NN)N1

1: C1-C2-C4-C5 180°; C6-C7-N8-N9 170°; C7-N8-N9-H25 -30° | 0.000
2: C1-C2-C4-C5 -67°; C6-C7-N8-N9 179°; C7-N8-N9-H25 -155° | 0.076
3: C1-C2-C4-C5 60°; C6-C7-N8-N9 -176°; C7-N8-N9-H25 30° | 0.090
4: C1-C2-C4-C5 177°; C6-C7-N8-N9 -74°; C7-N8-N9-H25 -87° | 0.120
5: C1-C2-C4-C5 179°; C6-C7-N8-N9 -174°; C7-N8-N9-H25 -155°; hydrogen bond N9-H···N10 2.30 Å | 0.124